**Vibrations, computed (gas phase, harmonic)**

C[Si](C)(C)[C@H](N)C(=O)NC[C@@H]1CO1, C8H18N2O2Si

Frequencies (harmonic, cm-1): 24, 33, 40, 68, 97, 121, 149, 157, 166, 175, 188, 206, 218, 231, 241, 268, 279, 320, 326, 373, 524, 564, 607, 630, 653, 683, 698, 707, 712, 736, 771, 783, 802, 836, 866, 872, 877, 880, 898, 957, 1008, 1064, 1091, 1106, 1121, 1154, 1167, 1178, 1256, 1276, 1286, 1288, 1290, 1295, 1322, 1331, 1404, 1443, 1455, 1460, 1464, 1467, 1473, 1473, 1480, 1535, 1565, 1669, 1717, 3008, 3024, 3028, 3030, 3054, 3105, 3108, 3111, 3112, 3112, 3116, 3121, 3127, 3132, 3217, 3504, 3592, 3607
Zero-point energy: 686 kJ/mol
Entropy at 298.15 K (vibrations below 60 cm^-1 counted as 60): 549.0 J/(mol K)
Rotational constants (GHz): 1.440, 0.356, 0.339

C[Si](C)(C)[C@H](N)C(=O)NCO, C6H16N2O2Si

Frequencies (harmonic, cm-1): 37, 55, 85, 126, 138, 146, 153, 169, 177, 189, 206, 217, 226, 251, 273, 316, 324, 488, 529, 546, 592, 606, 660, 684, 691, 709, 713, 754, 774, 805, 864, 868, 876, 877, 900, 1048, 1086, 1090, 1103, 1118, 1256, 1276, 1289, 1292, 1299, 1313, 1328, 1409, 1447, 1456, 1460, 1462, 1468, 1474, 1480, 1508, 1543, 1667, 1707, 3008, 3025, 3027, 3031, 3064, 3106, 3108, 3110, 3111, 3115, 3129, 3146, 3502, 3591, 3611, 3777
Zero-point energy: 599 kJ/mol
Entropy at 298.15 K (vibrations below 60 cm^-1 counted as 60): 508.3 J/(mol K)
Rotational constants (GHz): 1.442, 0.621, 0.568

C[Si](C)(C)CNC(=O)[C@H](N)C(F)(F)F, C7H15F3N2OSi

Frequencies (harmonic, cm-1): 20, 38, 44, 57, 82, 121, 143, 150, 163, 170, 180, 204, 210, 218, 229, 257, 297, 308, 323, 359, 400, 457, 498, 532, 565, 602, 642, 660, 679, 689, 706, 710, 725, 770, 784, 824, 832, 867, 877, 882, 908, 954, 1048, 1141, 1184, 1193, 1226, 1257, 1269, 1285, 1290, 1293, 1302, 1325, 1375, 1414, 1446, 1454, 1458, 1462, 1470, 1473, 1478, 1572, 1632, 1757, 3024, 3028, 3031, 3045, 3052, 3107, 3108, 3108, 3111, 3112, 3114, 3123, 3511, 3616, 3641
Zero-point energy: 596 kJ/mol
Entropy at 298.15 K (vibrations below 60 cm^-1 counted as 60): 565.7 J/(mol K)
Rotational constants (GHz): 1.076, 0.352, 0.317

C[Si](C)(C)CNC(=O)[C@H](N)c1ccc(Cl)cc1, C12H19ClN2OSi

Frequencies (harmonic, cm-1): 21, 30, 36, 49, 69, 83, 128, 143, 151, 161, 166, 170, 191, 203, 209, 216, 242, 266, 297, 319, 333, 361, 393, 415, 435, 505, 540, 598, 617, 639, 642, 659, 677, 679, 698, 709, 712, 723, 768, 782, 808, 829, 845, 860, 865, 870, 882, 926, 942, 970, 987, 1035, 1086, 1100, 1120, 1128, 1164, 1197, 1223, 1251, 1270, 1286, 1290, 1296, 1300, 1313, 1326, 1346, 1376, 1438, 1446, 1453, 1457, 1461, 1469, 1472, 1476, 1528, 1561, 1620, 1643, 1656, 1738, 3023, 3026, 3028, 3039, 3040, 3102, 3102, 3106, 3109, 3111, 3112, 3118, 3193, 3194, 3211, 3214, 3502, 3588, 3600
Zero-point energy: 770 kJ/mol
Entropy at 298.15 K (vibrations below 60 cm^-1 counted as 60): 610.5 J/(mol K)
Rotational constants (GHz): 0.494, 0.250, 0.199

Cc1ccc([C@H](N)C(=O)NCC(C)(C)C)cc1, C14H22N2O

Frequencies (harmonic, cm-1): 19, 26, 34, 40, 67, 80, 93, 159, 201, 210, 228, 248, 264, 276, 282, 292, 336, 339, 346, 368, 386, 403, 413, 419, 463, 507, 525, 576, 634, 649, 687, 704, 731, 758, 799, 826, 855, 856, 864, 923, 940, 952, 955, 961, 969, 978, 989, 1009, 1040, 1053, 1065, 1084, 1103, 1114, 1135, 1167, 1203, 1225, 1244, 1246, 1253, 1283, 1294, 1321, 1336, 1340, 1351, 1378, 1390, 1401, 1404, 1418, 1432, 1444, 1480, 1484, 1491, 1493, 1497, 1502, 1511, 1514, 1525, 1552, 1568, 1623, 1654, 1665, 1747, 3019, 3023, 3028, 3038, 3038, 3040, 3094, 3098, 3099, 3102, 3105, 3106, 3110, 3114, 3127, 3170, 3173, 3193, 3194, 3499, 3586, 3603
Zero-point energy: 899 kJ/mol
Entropy at 298.15 K (vibrations below 60 cm^-1 counted as 60): 574.6 J/(mol K)
Rotational constants (GHz): 0.641, 0.315, 0.262